One bond to hydrogen stretched or pressed: calculated positions (Å) and forces (eV/Å, ±0.009); atoms in the order of the SMILES, hydrogens last

| molecule | bond | relaxed length (Å) | length (Å) | force on H, away from its neighbour (eV/Å) | energy above the relaxed shape (eV) |
| --- | --- | --- | --- | --- | --- |
| COCCC(=O)NCCl | C1–H12 | 1.085 | 1.303 | -4.049 | 0.538 |
| CC/C=N/CS | C1–H8 | 1.087 | 1.001 | 3.734 | 0.149 |
| COc1ccc([C@@H]2CN2[N+](=O)[O-])cc1 | C1–H15 | 1.091 | 1.201 | -2.589 | 0.157 |

COCCC(=O)NCCl

| atom | x (Å) | y (Å) | z (Å) | Fx (eV/Å) | Fy (eV/Å) | Fz (eV/Å) |
| --- | --- | --- | --- | --- | --- | --- |
| C1 | -1.386 | 2.267 | 0.076 | 1.854 | 2.693 | -1.139 |
| O2 | -0.821 | 1.147 | -0.575 | 0.052 | 0.267 | 0.000 |
| C3 | -1.497 | -0.051 | -0.235 | -0.058 | -0.003 | 0.001 |
| C4 | -0.772 | -1.222 | -0.873 | 0.012 | 0.012 | -0.023 |
| C5 | 0.547 | -1.551 | -0.208 | 0.015 | -0.001 | 0.018 |
| O6 | 0.807 | -2.652 | 0.232 | 0.000 | 0.009 | -0.008 |
| N7 | 1.436 | -0.504 | -0.162 | -0.001 | -0.026 | 0.018 |
| C8 | 2.606 | -0.599 | 0.623 | -0.001 | -0.026 | 0.019 |
| Cl9 | 2.333 | -0.075 | 2.340 | 0.002 | -0.008 | -0.016 |
| H10 | -1.315 | 2.164 | 1.161 | 0.131 | 0.142 | -0.024 |
| H11 | -2.437 | 2.387 | -0.203 | 0.114 | 0.148 | -0.080 |
| H12 | -0.716 | 3.317 | -0.305 | -2.101 | -3.246 | 1.201 |
| H13 | -2.527 | -0.006 | -0.602 | -0.004 | 0.000 | 0.005 |
| H14 | -1.528 | -0.162 | 0.854 | 0.001 | -0.013 | 0.030 |
| H15 | -1.386 | -2.117 | -0.810 | -0.006 | 0.002 | 0.011 |
| H16 | -0.602 | -0.993 | -1.926 | -0.005 | -0.006 | 0.002 |
| H17 | 1.058 | 0.409 | -0.366 | -0.007 | 0.023 | -0.006 |
| H18 | 3.385 | 0.051 | 0.245 | 0.012 | 0.010 | -0.002 |
| H19 | 2.928 | -1.632 | 0.673 | -0.012 | 0.022 | -0.005 |

CC/C=N/CS

| atom | x (Å) | y (Å) | z (Å) | Fx (eV/Å) | Fy (eV/Å) | Fz (eV/Å) |
| --- | --- | --- | --- | --- | --- | --- |
| C1 | -1.263 | -1.534 | 0.857 | -2.685 | -0.009 | -2.268 |
| C2 | -1.607 | -0.115 | 0.443 | -0.080 | -0.008 | -0.081 |
| C3 | -0.489 | 0.614 | -0.230 | 0.023 | -0.029 | 0.005 |
| N4 | 0.649 | 0.087 | -0.427 | -0.021 | 0.019 | 0.008 |
| C5 | 1.643 | 0.915 | -1.073 | -0.005 | -0.014 | -0.018 |
| S6 | 2.986 | 1.350 | 0.062 | 0.012 | -0.005 | 0.007 |
| H7 | -0.968 | -2.129 | -0.004 | -0.067 | 0.009 | -0.037 |
| H8 | -0.497 | -1.540 | 1.501 | 2.861 | -0.011 | 2.400 |
| H9 | -2.121 | -2.008 | 1.332 | -0.048 | -0.001 | -0.049 |
| H10 | -2.467 | -0.104 | -0.234 | 0.014 | 0.015 | 0.012 |
| H11 | -1.913 | 0.478 | 1.309 | -0.001 | 0.010 | 0.013 |
| H12 | -0.697 | 1.644 | -0.546 | 0.002 | 0.011 | 0.000 |
| H13 | 1.244 | 1.874 | -1.423 | 0.001 | 0.002 | 0.003 |
| H14 | 2.058 | 0.375 | -1.919 | -0.003 | 0.003 | 0.004 |
| H15 | 3.374 | 0.092 | 0.295 | -0.002 | 0.009 | 0.002 |

COc1ccc([C@@H]2CN2[N+](=O)[O-])cc1

| atom | x (Å) | y (Å) | z (Å) | Fx (eV/Å) | Fy (eV/Å) | Fz (eV/Å) |
| --- | --- | --- | --- | --- | --- | --- |
| C1 | 3.065 | 0.043 | 3.066 | -1.024 | 1.977 | 0.532 |
| O2 | 2.054 | -0.911 | 2.800 | 0.087 | 0.152 | 0.020 |
| C3 | 1.225 | -0.655 | 1.755 | 0.007 | 0.009 | -0.015 |
| C4 | 1.307 | 0.471 | 0.941 | -0.002 | -0.018 | 0.005 |
| C5 | 0.399 | 0.633 | -0.103 | 0.019 | 0.014 | 0.007 |
| C6 | -0.589 | -0.311 | -0.344 | -0.018 | -0.024 | 0.007 |
| C7 | -1.545 | -0.171 | -1.468 | -0.017 | 0.016 | -0.027 |
| C8 | -1.114 | -0.041 | -2.896 | -0.005 | 0.005 | 0.013 |
| N9 | -1.591 | 1.122 | -2.156 | 0.004 | -0.013 | 0.008 |
| N10 | -2.906 | 1.542 | -2.513 | 0.005 | -0.006 | -0.056 |
| O11 | -3.107 | 1.752 | -3.692 | 0.000 | -0.004 | 0.039 |
| O12 | -3.678 | 1.718 | -1.594 | -0.011 | 0.005 | 0.014 |
| C13 | -0.663 | -1.434 | 0.484 | 0.013 | 0.012 | -0.002 |
| C14 | 0.234 | -1.610 | 1.521 | -0.013 | -0.005 | 0.015 |
| H15 | 2.590 | 1.112 | 3.336 | 1.053 | -2.294 | -0.578 |
| H16 | 3.741 | 0.149 | 2.217 | -0.057 | 0.095 | 0.000 |
| H17 | 3.614 | -0.335 | 3.922 | -0.057 | 0.079 | 0.024 |
| H18 | 2.057 | 1.228 | 1.109 | 0.006 | 0.001 | 0.002 |
| H19 | 0.453 | 1.517 | -0.724 | -0.003 | -0.006 | 0.003 |
| H20 | -2.510 | -0.639 | -1.322 | 0.008 | 0.003 | -0.001 |
| H21 | -1.769 | -0.425 | -3.664 | -0.003 | -0.002 | -0.004 |
| H22 | -0.061 | -0.005 | -3.133 | 0.010 | 0.003 | 0.001 |
| H23 | -1.433 | -2.176 | 0.316 | -0.008 | -0.004 | -0.004 |
| H24 | 0.182 | -2.474 | 2.168 | 0.004 | 0.008 | -0.003 |